Calculated tautomeric equilibria (gas phase, 298.15 K, ±1.7 to 4 kJ/mol):

tautomer A: tautomer B; ΔH (A to B) (kJ/mol); ΔG (A to B) (kJ/mol); B at equilibrium (%)
NCN(c1ccccc1)c1cnc(N)cc1NO: NCN(c1ccccc1)c1c[nH]c(N)cc1=NO; 46.2; 45.0; <1
NCN(c1ccccc1)c1cnc(N)cc1NO: N=c1cc(NO)c(N(CN)c2ccccc2)c[nH]1; 65.6; 64.7; <1
NCN(c1cnnc([N+](=O)[O-])c1)S(=O)(=O)c1cc(Cl)cc(S)c1N: NCN(c1cnnc([N+](=O)[O-])c1)S(=O)(=O)C1=CC(Cl)=CC(=S)C1N; 146.8; 145.1; <1
NCNC(=O)Oc1ccnnn1: NCN=C(O)Oc1ccnnn1; 76.3; 78.3; <1
NCNc1ccccn1: NCN=c1cccc[nH]1; 57.4; 59.7; <1
NCNc1ccnnn1: NCN=c1ccnn[nH]1; 35.5; 37.7; <1
NCNc1ccnnn1: NCN=c1cc[nH]nn1; 59.0; 56.3; <1
NCNc1cncc(OC(=O)C2CCC(NN)CC2)c1: NCNc1cncc(OC(O)=C2CCC(NN)CC2)c1; 96.7; 96.8; <1
NCNc1nc(F)no1: NCN=c1[nH]c(F)no1; 70.7; 73.1; <1
NCNc1nc(F)no1: NCN=c1nc(F)[nH]o1; 103.7; 103.5; <1